Reaction thermochemistry (calculated, isolated molecules, 298.15 K, ±3 kJ/mol)

reaction: type | reaction enthalpy (kJ/mol)
CCC(O)C(=O)OCC(F)(F)F + water, O ⇌ CCC(O)C(=O)O + OCC(F)(F)F: hydrolysis of the C(=O)-O bond | 6.5
CCC(O)C(=O)OCC(F)(F)F ⇌ CCC(=O)C(=O)OCC(F)(F)F + hydrogen, [H][H]: loss of hydrogen from the alcohol | 91.6
CCC(O)C(=O)OCC(F)(F)F + chlorine, ClCl ⇌ CCC(O)(Cl)C(=O)OCC(F)(F)F + hydrogen chloride, Cl: chlorination of a saturated carbon | -132.5
CCC(O)C(=O)OCC(F)(F)F ⇌ CC=CC(=O)OCC(F)(F)F + water, O: loss of water | 32.1
CCC(O)C(=O)OCC(F)(F)F + chlorine, ClCl ⇌ CC(Cl)C(O)C(=O)OCC(F)(F)F + hydrogen chloride, Cl: chlorination of a saturated carbon | -119.8
CCC(O)C(=O)OCC(F)(F)F + methane, C ⇌ propane, CCC + O=C(CO)OCC(F)(F)F: exchange of groups with methane | 29.1
CCC(O)C(=O)OCC(F)(F)F + methane, C ⇌ CCOC(=O)C(O)CC + fluoroform, FC(F)F: exchange of groups with methane | 14.0